Electron affinities of radicals (computed, gas phase, 298.15 K, machine-learned potential, ±0.5 kcal/mol)

radical: anion; electron affinity (kcal/mol)
[O]C(=O)C=CC[N+](=O)[O-]: O=C([O-])C=CC[N+](=O)[O-]; 92.7